**Geometry, computed (gas phase, Å, at the energy minimum)**

14
C5H5N3O
H 0.0998 3.3681 1.9604
H -1.5963 3.2346 1.4933
C 0.3739 -1.3343 -0.8833
C -0.5767 3.0099 1.1871
C -0.4045 1.5773 0.9708
H -0.3672 3.5569 0.2701
C -0.0844 -1.0241 0.5239
N 0.8707 -3.0526 -2.1956
N 0.4890 -2.7488 -1.0443
O 0.6119 -0.5394 -1.7499
N 1.2090 -3.4128 -3.2035
H 0.6458 -1.4625 1.2068
H -1.0144 -1.5707 0.6903
C -0.2566 0.3985 0.7739
SMILES: CC#CCC(=O)N=[N+]=[N-]

51
C17H28N6
C -0.1134 0.6917 0.9717
H -3.9226 -1.4542 0.0800
H 3.8705 -0.6719 0.2987
H 1.7336 -1.3757 1.2355
H 2.4670 1.2547 0.6576
N 0.4403 6.2415 1.8527
C -0.4866 6.2312 0.8631
N -0.3221 2.1401 0.7879
H -0.8456 -3.7978 -2.3723
H 0.7577 0.5617 1.6148
N 1.1406 -3.0410 -2.2499
C 0.1447 4.2075 1.4276
H -2.6447 0.6862 0.0892
C 0.7329 -1.6528 -2.0692
H -1.0873 -0.7418 2.2510
H -0.5256 -2.2070 1.0712
H -1.9235 -1.3282 -1.3978
H -3.4722 0.3292 1.5808
C -2.9143 -1.4167 0.4993
H -0.9537 -4.4012 0.0086
H 0.9531 1.9129 -1.1492
C 0.1745 0.1613 -0.4523
H -2.3841 -2.9250 -0.9014
H 0.8323 7.0377 2.3188
N 0.8421 5.0190 2.2161
N 1.2484 0.9483 -1.0782
H -1.4975 0.9188 2.5414
H 3.2442 1.4785 -0.9034
C -2.6387 0.0141 0.9508
H -0.9022 7.1421 0.4710
N 0.3593 2.8218 1.5787
H 1.3639 -3.2003 -3.2224
H 0.7532 -4.0376 0.2075
C -0.7110 4.9141 0.5520
C -0.1474 -3.7492 -0.3346
C -1.9497 -1.9933 -0.5326
H -0.2168 -1.4344 -2.5824
H 3.2893 -0.8879 -1.3414
C 0.0935 -3.9577 -1.8195
C 1.8967 -1.5310 0.1645
H -2.9241 -2.0669 1.3806
C -1.3401 0.1891 1.7444
H -0.7183 0.3465 -1.0535
C 2.5223 0.8624 -0.3672
H 0.4170 -4.9810 -2.0096
H 1.4815 -1.0016 -2.5074
H -1.3809 4.5068 -0.1809
C -0.5216 -2.2915 -0.0164
C 0.5610 -1.3298 -0.5726
H 2.2364 -2.5560 0.0361
C 2.9881 -0.5857 -0.3376
SMILES: c1cc(/N=N/[C@H]2CCCC[C@H]3CCNC[C@]34CCCN[C@H]24)n[nH]1

51
C17H28N6
C -1.2573 2.7491 0.4702
C -0.4636 -3.0932 0.8515
H 0.4126 1.3689 4.0365
H -1.8952 0.6280 3.1666
C -0.1665 -0.6137 -0.2124
N -1.4823 -1.2277 -0.3769
H 2.5712 1.1444 2.8973
C -0.1519 0.7872 -0.8538
H -2.2803 1.1306 -0.5559
H -0.8288 -0.3789 -4.8257
N 2.5047 -0.8907 2.5367
H -2.0538 0.2050 1.4770
C 1.8440 -0.8734 1.2400
H 2.2645 -0.0390 0.6677
C -1.5132 0.8521 2.1673
H 2.6294 0.9377 -6.7894
N 2.1267 1.1085 -4.8393
H -0.2117 3.0468 0.5744
C 1.0342 0.6940 -4.2061
N -0.0863 0.5171 -2.3034
C -1.3675 1.7182 -0.6611
H -0.8219 -4.0087 1.3216
C 0.3086 -0.7183 1.2653
C 0.6281 0.4501 3.4835
H 0.5252 -3.3200 0.4488
N 0.9585 0.9529 -2.8221
H 0.1866 -0.3735 4.0525
H -1.4470 2.9704 2.6005
H 2.2742 -1.7456 3.0261
C -0.3445 -1.9731 1.8771
H -1.7874 3.6521 0.1636
H -1.0640 -3.1394 -1.2231
H 0.4910 1.3671 1.5979
H 0.5805 -1.1769 -0.8007
C 0.7437 0.0942 -6.2963
H 2.1182 -1.7857 0.7064
C -1.8259 2.3031 1.8215
H 0.2389 -2.3145 2.7338
C -1.4096 -2.6884 -0.2842
C 2.1342 0.2543 3.3606
C -0.0136 0.5342 2.0990
C 0.1245 0.0468 -5.0731
H 0.4470 -0.2657 -7.2650
H 0.7659 1.3094 -0.5722
N 1.9253 0.7317 -6.1062
H 2.6009 0.1404 4.3391
H -1.4625 2.2675 -1.5996
H -1.8389 -0.9769 -1.2912
H -2.4157 -3.0620 -0.0893
H -1.3378 -1.7260 2.2560
H -2.9112 2.4294 1.8087
SMILES: c1cc(/N=N/[C@H]2CCCC[C@H]3CCNC[C@@]34CCCN[C@@H]24)n[nH]1

51
C17H28N6
H 0.4633 1.3410 1.5609
H 2.1972 -2.7322 -2.3395
N 0.9083 0.4359 1.6492
C 3.7662 4.9310 0.3215
C 0.6179 -0.1512 2.9452
H -3.1687 -2.8854 -1.2242
C -1.2126 -1.4758 1.9055
H -3.5555 -0.1462 1.3301
C -2.8823 -2.1892 -0.4324
H 0.8933 0.5682 3.7165
H 1.1132 -1.3535 0.6984
C 0.5501 -0.4296 0.5248
H -1.9423 -1.8381 -2.6321
H -0.6260 -2.4008 1.9516
C 1.9534 -0.7493 -1.6092
C -1.3744 -1.8959 -0.5550
H 2.9139 -0.8095 -1.0921
N -3.2990 0.1343 0.3920
C -1.8655 0.4030 0.3346
H -1.6393 1.1605 1.0839
H -3.5801 -0.4896 -1.5578
H 2.1517 -0.2833 -2.5784
C 3.5060 3.5900 0.1983
H -4.7590 -1.1068 -0.4162
C 1.0852 0.2073 -0.7874
N 1.6633 4.7568 -0.4631
N 2.6465 5.5808 -0.0837
H 2.4900 6.5700 -0.1216
C -0.9650 -0.8352 0.5185
H -3.1172 -2.6837 0.5103
H -1.6645 0.8684 -0.6327
H 0.3089 -1.8787 -3.6352
H 1.2908 -2.6556 -0.8589
C -1.0778 -1.5464 -2.0316
N 1.3629 2.4403 -0.6047
H 4.1433 2.7582 0.4293
H 1.2723 -1.0205 3.0649
H -0.1130 -3.3213 -2.7379
N 1.9629 1.3533 -0.4790
H -0.8381 -2.8218 -0.3176
H 4.6362 5.4656 0.6585
C 0.1353 -2.2621 -2.6261
H 0.2620 0.6076 -1.3713
C -3.6967 -0.9042 -0.5529
C -0.8286 -0.5921 3.0850
H -2.2533 -1.7736 2.0100
H -0.9732 -1.1388 4.0195
C 2.1831 3.5447 -0.2965
H -0.9916 -0.4730 -2.1777
C 1.4233 -2.1607 -1.8228
H -1.4767 0.2871 3.1292
SMILES: c1cc(/N=N/[C@H]2CCCC[C@@H]3CCNC[C@@]34CCCN[C@H]24)n[nH]1